Bond dissociation enthalpy by substituent (calculated, isolated molecules, 298.15 K, machine-learned potential, ±0.02 eV)

substituent,molecule,product,bond dissociation enthalpy (eV)
hydroxy,COC(=O)CNS(=O)(=O)CO,[CH2]C(=O)OC + [NH]S(=O)(=O)CO,3.795
benzyl,COC(=O)CNS(=O)(=O)CCc1ccccc1,[CH2]C(=O)OC + [NH]S(=O)(=O)CCc1ccccc1,3.669
carbamoyl,COC(=O)CNS(=O)(=O)CC(N)=O,[CH2]C(=O)OC + [NH]S(=O)(=O)CC(N)=O,3.761
vinyl,C=CCS(=O)(=O)NCC(=O)OC,C=CCS([NH])(=O)=O + [CH2]C(=O)OC,3.654
methylsulfonyl,COC(=O)CNS(=O)(=O)CS(C)(=O)=O,[CH2]C(=O)OC + CS(=O)(=O)CS([NH])(=O)=O,3.737
methoxycarbonyl,COC(=O)CNS(=O)(=O)CC(=O)OC,[CH2]C(=O)OC + COC(=O)CS([NH])(=O)=O,3.800
chloro,COC(=O)CNS(=O)(=O)CCl,[CH2]C(=O)OC + [NH]S(=O)(=O)CCl,3.763
ethyl,CCCS(=O)(=O)NCC(=O)OC,CCCS([NH])(=O)=O + [CH2]C(=O)OC,3.658
hydroxymethyl,COC(=O)CNS(=O)(=O)CCO,[CH2]C(=O)OC + [NH]S(=O)(=O)CCO,3.654
aminomethyl,COC(=O)CNS(=O)(=O)CCN,[CH2]C(=O)OC + [NH]S(=O)(=O)CCN,3.792
ethynyl,C#CCS(=O)(=O)NCC(=O)OC,C#CCS([NH])(=O)=O + [CH2]C(=O)OC,3.717
dimethylamino,COC(=O)CNS(=O)(=O)CN(C)C,[CH2]C(=O)OC + CN(C)CS([NH])(=O)=O,3.643